**Computed deprotonation enthalpies (gas phase, 298.15 K, from a machine-learned potential, ±0.02 eV)**

COC(COC(C)=O)(OC)C(C)C:

{"ion_formed": "[CH2-]C(=O)OCC(OC)(OC)C(C)C", "atom": "C", "deprotonation_enthalpy_ev": 15.923}

COC(COC(C)=O)(OC)C1CCC1:

{"ion_formed": "[CH2-]C(=O)OCC(OC)(OC)C1CCC1", "atom": "C", "deprotonation_enthalpy_ev": 15.898}